Calculated enthalpies of homolysis (gas phase, 298.15 K, some bonds left out, from a machine-learned potential, ±1.9 kJ/mol)

C1CC(C2=NNCC2)C1:

bond: radicals formed | enthalpy of homolysis (kJ/mol)
C-C: [CH]1CCC1 + [C]1=NNCC1 | 442.1
C-H: [CH]1CC(C2=NNCC2)C1 + hydrogen atom, [H] | 418.9
C-H: [CH]1CCC1C1=NNCC1 + hydrogen atom, [H] | 420.6
C-H: C1C[C](C2=NNCC2)C1 + hydrogen atom, [H] | 349.1
N-H: C1CC(C2=N[N]CC2)C1 + hydrogen atom, [H] | 358.7
C-H: [CH]1CC(C2CCC2)=NN1 + hydrogen atom, [H] | 376.3
C-H: [CH]1CNN=C1C1CCC1 + hydrogen atom, [H] | 345.3

CC(O)=CCC(=O)O:

C-C: methyl radical, [CH3] + O=C(O)CC=[C]O | 431.7
C-O: C[C]=CCC(=O)O + hydroxyl radical, [OH] | 468.5
C-C: [CH]=C(C)O + [CH2]C(=O)O | 422.3
C-C: [CH2]C=C(C)O + O=[C]O | 330.3
C-O: CC(O)=CC[C]=O + hydroxyl radical, [OH] | 462.9
C-H: [CH2]C(O)=CCC(=O)O + hydrogen atom, [H] | 376.1
C-H: CC(O)=[C]CC(=O)O + hydrogen atom, [H] | 469.5
C-H: CC(O)=C[CH]C(=O)O + hydrogen atom, [H] | 313.1

Fc1cncc(F)c1:

C-F: fluorine atom, [F] + Fc1c[c]cnc1 | 522.1
C-H: Fc1[c]ncc(F)c1 + hydrogen atom, [H] | 457.2
C-H: Fc1[c]c(F)cnc1 + hydrogen atom, [H] | 492.5